Geometry and vibrations of C=C[C@@H](C)O/C=C/C=O, C7H10O2 (computed, gas phase, Å, at the energy minimum):

Vibrational wavenumbers, cm⁻¹: 60, 81, 129, 143, 167, 234, 264, 297, 329, 348, 417, 504, 569, 640, 707, 834, 840, 914, 956, 979, 993, 1016, 1021, 1088, 1158, 1169, 1212, 1242, 1278, 1314, 1342, 1359, 1372, 1417, 1432, 1465, 1495, 1505, 1672, 1697, 1743, 2909, 3048, 3052, 3136, 3142, 3143, 3161, 3178, 3237, 3241
Zero-point energy: 4.255 eV
Entropy at 298.15 K (vibrations below 60 cm^-1 counted as 60): 410.4 J/(mol K)
Rotational constants (GHz): 2.851, 0.855, 0.704

19
C=C[C@@H](C)O/C=C/C=O
C 1.546 1.489 -0.923
C 0.271 1.135 -1.058
C -0.645 0.856 0.092
C -1.756 1.879 0.192
O -1.308 -0.411 -0.093
C -0.610 -1.525 0.144
C 0.663 -1.659 0.556
C 1.168 -3.006 0.773
O 2.290 -3.265 1.156
H 2.160 1.722 -1.780
H 2.010 1.557 0.053
H -0.183 1.065 -2.041
H -0.080 0.818 1.026
H -1.332 2.868 0.356
H -2.333 1.896 -0.731
H -2.422 1.635 1.017
H -1.222 -2.402 -0.027
H 1.336 -0.834 0.725
H 0.447 -3.818 0.563